Bond lengths and angles, computed (isolated molecules, atoms numbered as in the SMILES, hydrogens last)

CC(C)/C=C/C=N\C=O

{"bond": "C1-C2", "length_angstrom": 1.528}
{"bond": "C2-C3", "length_angstrom": 1.528}
{"bond": "C2-C4", "length_angstrom": 1.495}
{"bond": "C4=C5", "length_angstrom": 1.339}
{"bond": "C5-C6", "length_angstrom": 1.456}
{"bond": "C6=N7", "length_angstrom": 1.277}
{"bond": "N7-C8", "length_angstrom": 1.393}
{"bond": "C8=O9", "length_angstrom": 1.207}

{"angle": "C1-C2-C3", "value_degrees": 110.6}
{"angle": "C1-C2-C4", "value_degrees": 110.2}
{"angle": "C3-C2-C4", "value_degrees": 110.1}
{"angle": "C2-C4-C5", "value_degrees": 125.3}
{"angle": "C4-C5-C6", "value_degrees": 120.7}
{"angle": "C5-C6-N7", "value_degrees": 127.1}
{"angle": "C6-N7-C8", "value_degrees": 121.7}
{"angle": "N7-C8-O9", "value_degrees": 125.1}

CC(C)/C=C\C=N/C=O

{"bond": "C1-C2", "length_angstrom": 1.528}
{"bond": "C2-C3", "length_angstrom": 1.529}
{"bond": "C2-C4", "length_angstrom": 1.498}
{"bond": "C4=C5", "length_angstrom": 1.343}
{"bond": "C5-C6", "length_angstrom": 1.458}
{"bond": "C6=N7", "length_angstrom": 1.278}
{"bond": "N7-C8", "length_angstrom": 1.393}
{"bond": "C8=O9", "length_angstrom": 1.207}

{"angle": "C1-C2-C3", "value_degrees": 110.5}
{"angle": "C1-C2-C4", "value_degrees": 109.7}
{"angle": "C3-C2-C4", "value_degrees": 109.6}
{"angle": "C2-C4-C5", "value_degrees": 128.6}
{"angle": "C4-C5-C6", "value_degrees": 124.3}
{"angle": "C5-C6-N7", "value_degrees": 126.0}
{"angle": "C6-N7-C8", "value_degrees": 122.4}
{"angle": "N7-C8-O9", "value_degrees": 124.9}

CC(C)/C=C\C=N\C=O

{"bond": "C1-C2", "length_angstrom": 1.529}
{"bond": "C2-C3", "length_angstrom": 1.528}
{"bond": "C2-C4", "length_angstrom": 1.497}
{"bond": "C4=C5", "length_angstrom": 1.343}
{"bond": "C5-C6", "length_angstrom": 1.449}
{"bond": "C6=N7", "length_angstrom": 1.283}
{"bond": "N7-C8", "length_angstrom": 1.404}
{"bond": "C8=O9", "length_angstrom": 1.207}

{"angle": "C1-C2-C3", "value_degrees": 110.6}
{"angle": "C1-C2-C4", "value_degrees": 109.6}
{"angle": "C3-C2-C4", "value_degrees": 109.6}
{"angle": "C2-C4-C5", "value_degrees": 128.5}
{"angle": "C4-C5-C6", "value_degrees": 124.8}
{"angle": "C5-C6-N7", "value_degrees": 120.7}
{"angle": "C6-N7-C8", "value_degrees": 116.0}
{"angle": "N7-C8-O9", "value_degrees": 124.8}

CC(C)/C=C\C=N\N

{"bond": "C1-C2", "length_angstrom": 1.528}
{"bond": "C2-C3", "length_angstrom": 1.528}
{"bond": "C2-C4", "length_angstrom": 1.499}
{"bond": "C4=C5", "length_angstrom": 1.342}
{"bond": "C5-C6", "length_angstrom": 1.450}
{"bond": "C6=N7", "length_angstrom": 1.283}
{"bond": "N7-N8", "length_angstrom": 1.378}

{"angle": "C1-C2-C3", "value_degrees": 110.4}
{"angle": "C1-C2-C4", "value_degrees": 110.0}
{"angle": "C3-C2-C4", "value_degrees": 110.0}
{"angle": "C2-C4-C5", "value_degrees": 127.9}
{"angle": "C4-C5-C6", "value_degrees": 126.0}
{"angle": "C5-C6-N7", "value_degrees": 119.5}
{"angle": "C6-N7-N8", "value_degrees": 116.4}

CC(C)/C=C/C=N/[SiH3]

{"bond": "C1-C2", "length_angstrom": 1.528}
{"bond": "C2-C3", "length_angstrom": 1.528}
{"bond": "C2-C4", "length_angstrom": 1.495}
{"bond": "C4=C5", "length_angstrom": 1.339}
{"bond": "C5-C6", "length_angstrom": 1.458}
{"bond": "C6=N7", "length_angstrom": 1.274}
{"bond": "N7-Si8", "length_angstrom": 1.733}

{"angle": "C1-C2-C3", "value_degrees": 110.5}
{"angle": "C1-C2-C4", "value_degrees": 110.3}
{"angle": "C3-C2-C4", "value_degrees": 110.1}
{"angle": "C2-C4-C5", "value_degrees": 125.3}
{"angle": "C4-C5-C6", "value_degrees": 121.7}
{"angle": "C5-C6-N7", "value_degrees": 122.5}
{"angle": "C6-N7-Si8", "value_degrees": 122.5}

CC(C)/C=C\C=N/[SiH3]

{"bond": "C1-C2", "length_angstrom": 1.528}
{"bond": "C2-C3", "length_angstrom": 1.528}
{"bond": "C2-C4", "length_angstrom": 1.498}
{"bond": "C4=C5", "length_angstrom": 1.343}
{"bond": "C5-C6", "length_angstrom": 1.463}
{"bond": "C6=N7", "length_angstrom": 1.274}
{"bond": "N7-Si8", "length_angstrom": 1.728}

{"angle": "C1-C2-C3", "value_degrees": 110.5}
{"angle": "C1-C2-C4", "value_degrees": 109.6}
{"angle": "C3-C2-C4", "value_degrees": 109.7}
{"angle": "C2-C4-C5", "value_degrees": 128.5}
{"angle": "C4-C5-C6", "value_degrees": 125.0}
{"angle": "C5-C6-N7", "value_degrees": 126.8}
{"angle": "C6-N7-Si8", "value_degrees": 131.8}